# Calculated geometry (isolated molecules, Å, at the energy minimum)

23
C8H13NO
H 2.689 -1.308 0.790
C 0.449 -0.453 2.880
H 1.906 0.799 2.061
H -1.303 3.320 -0.870
H -1.889 -0.318 -0.124
C -1.372 2.256 -0.664
C 0.108 0.440 -0.657
H -1.884 2.133 0.293
H 1.015 -1.840 0.738
H -0.125 -1.368 2.801
H -0.670 -0.963 -2.910
H -1.983 1.791 -1.442
C -1.337 -1.147 -2.077
C 1.655 -0.958 0.749
C 1.355 -0.130 1.959
C -1.054 -0.494 -0.792
H -2.355 -1.416 -2.324
H 2.192 0.652 -0.607
H 1.650 -0.838 -1.398
H 0.263 0.179 3.736
N -0.025 1.705 -0.590
O -0.759 -1.876 -0.998
C 1.476 -0.166 -0.555
SMILES: C=CCC/C(=N/C)[C@H]1CO1